Computed reaction thermochemistry (isolated molecules, 298.15 K, machine-learned potential, ±0.8 kcal/mol):

{"reaction": "NCCNC(=O)C(CC=O)Cc1ccccc1 + O ⇌ NCCN + O=CCC(Cc1ccccc1)C(=O)O", "type": "hydrolysis of the C(=O)-N bond", "heat_of_reaction_kcal_per_mol": 8.7, "delta_g_kcal_per_mol": 6.6}
{"reaction": "NCCNC(=O)C(CC=O)Cc1ccccc1 + C#N ⇌ N#CC(O)CC(Cc1ccccc1)C(=O)NCCN", "type": "addition of hydrogen cyanide to the carbonyl group", "heat_of_reaction_kcal_per_mol": -13.1, "delta_g_kcal_per_mol": -1.0}
{"reaction": "N#CCCC(N=O)c1ccncc1 + O ⇌ NC(=O)CCC(N=O)c1ccncc1", "type": "addition of water to the C≡N bond", "heat_of_reaction_kcal_per_mol": -18.7, "delta_g_kcal_per_mol": -7.4}
{"reaction": "N#CCCC(N=O)c1ccncc1 + ClCl ⇌ N#CCCC(N=O)c1ccncc1Cl + Cl", "type": "chlorination of the aromatic ring", "heat_of_reaction_kcal_per_mol": -27.6, "delta_g_kcal_per_mol": -26.6}
{"reaction": "N#Cc1ccc(C(=O)O)cc1 + CO ⇌ COC(=O)c1ccc(C#N)cc1 + O", "type": "esterification with methanol", "heat_of_reaction_kcal_per_mol": -5.3, "delta_g_kcal_per_mol": -4.1}
{"reaction": "N#Cc1ccc(C(=O)O)cc1 + O[N+](=O)[O-] ⇌ N#Cc1ccc(C(=O)O)c([N+](=O)[O-])c1 + O", "type": "nitration of the aromatic ring with nitric acid", "heat_of_reaction_kcal_per_mol": -20.1, "delta_g_kcal_per_mol": -18.6}